# Bond dissociation enthalpy by substituent (computed, isolated molecules, 298.15 K, ±0.5 kcal/mol)

substituent	molecule	product	bond dissociation enthalpy (kcal/mol)
allyl	C=CCCCCC=O	C=CCCC[CH]C=O + [H]	90.4
isopropyl	CC(C)CCCC=O	CC(C)CC[CH]C=O + [H]	90.5
methyl	CCCCC=O	CCC[CH]C=O + [H]	90.5
cyclopropyl	O=CCCCC1CC1	O=C[CH]CCC1CC1 + [H]	90.5
methoxymethyl	COCCCCC=O	COCCC[CH]C=O + [H]	90.7
methoxy	COCCCC=O	COCC[CH]C=O + [H]	91.0
methoxycarbonyl	COC(=O)CCCC=O	COC(=O)CC[CH]C=O + [H]	91.0
carboxy	O=CCCCC(=O)O	O=C[CH]CCC(=O)O + [H]	91.1
4-nitrophenyl	O=CCCCc1ccc([N+](=O)[O-])cc1	O=C[CH]CCc1ccc([N+](=O)[O-])cc1 + [H]	91.3
2-thienyl	O=CCCCc1cccs1	O=C[CH]CCc1cccs1 + [H]	91.5
trifluoromethyl	O=CCCCC(F)(F)F	O=C[CH]CCC(F)(F)F + [H]	91.5
mercapto	O=CCCCS	O=C[CH]CCS + [H]	91.5
ethynyl	C#CCCCC=O	C#CCC[CH]C=O + [H]	91.6
methylsulfonyl	CS(=O)(=O)CCCC=O	CS(=O)(=O)CC[CH]C=O + [H]	91.7
trifluoromethoxy	O=CCCCOC(F)(F)F	O=C[CH]CCOC(F)(F)F + [H]	92.0
methylsulfonyloxy	CS(=O)(=O)OCCCC=O	CS(=O)(=O)OCC[CH]C=O + [H]	92.0
dimethoxyphosphoryl	COP(=O)(CCCC=O)OC	COP(=O)(CC[CH]C=O)OC + [H]	92.2
cyano	N#CCCCC=O	N#CCC[CH]C=O + [H]	92.3
nitro	O=CCCC[N+](=O)[O-]	O=C[CH]CC[N+](=O)[O-] + [H]	92.5
dihydroxyboryl	O=CCCCB(O)O	O=C[CH]CCB(O)O + [H]	93.0

substituent	molecule	product	bond dissociation enthalpy (kcal/mol)
formyl	COP(OC)OCC=O	COP(OC)O[CH]C=O + [H]	82.7
isopropenyl	C=C(C)COP(OC)OC	C=C(C)[CH]OP(OC)OC + [H]	83.3
4-pyridyl	COP(OC)OCc1ccncc1	COP(OC)O[CH]c1ccncc1 + [H]	84.1
2-thienyl	COP(OC)OCc1cccs1	COP(OC)O[CH]c1cccs1 + [H]	84.2
2-furyl	COP(OC)OCc1ccco1	COP(OC)O[CH]c1ccco1 + [H]	84.2
4-(trifluoromethyl)phenyl	COP(OC)OCc1ccc(C(F)(F)F)cc1	COP(OC)O[CH]c1ccc(C(F)(F)F)cc1 + [H]	84.8
4-methoxyphenyl	COc1ccc(COP(OC)OC)cc1	COc1ccc([CH]OP(OC)OC)cc1 + [H]	86.1
carbamoyl	COP(OC)OCC(N)=O	COP(OC)O[CH]C(N)=O + [H]	91.3
nitro	COP(OC)OC[N+](=O)[O-]	COP(OC)O[CH][N+](=O)[O-] + [H]	91.4
trimethylsilyl	COP(OC)OC[Si](C)(C)C	COP(OC)O[CH][Si](C)(C)C + [H]	91.9
dimethylphosphino	COP(OC)OCP(C)C	COP(OC)O[CH]P(C)C + [H]	93.4
chloromethyl	COP(OC)OCCCl	COP(OC)O[CH]CCl + [H]	94.4
2-hydroxyethyl	COP(OC)OCCCO	COP(OC)O[CH]CCO + [H]	95.6
amino	COP(OC)OCN	COP(OC)O[CH]N + [H]	96.5
aminomethyl	COP(OC)OCCN	COP(OC)O[CH]CN + [H]	97.0
chloro	COP(OC)OCCl	COP(OC)O[CH]Cl + [H]	97.1
fluoromethyl	COP(OC)OCCF	COP(OC)O[CH]CF + [H]	97.2
methoxymethyl	COCCOP(OC)OC	COC[CH]OP(OC)OC + [H]	97.5
allyl	C=CCCOP(OC)OC	C=CC[CH]OP(OC)OC + [H]	97.5
hydroxymethyl	COP(OC)OCCO	COP(OC)O[CH]CO + [H]	98.8